**Vibrations, calculated (isolated molecules, harmonic)**

**COC(=O)C/N=C/C=O, C5H7NO3**

Vibrational wavenumbers, cm⁻¹: 14, 33, 126, 140, 154, 182, 226, 263, 360, 371, 520, 564, 613, 730, 881, 947, 1004, 1036, 1042, 1089, 1153, 1186, 1216, 1231, 1259, 1339, 1381, 1393, 1480, 1492, 1497, 1508, 1699, 1762, 1809, 2991, 3011, 3067, 3070, 3136, 3154, 3187
Zero-point energy: 76.2 kcal/mol
Entropy at 298.15 K (vibrations below 60 cm^-1 counted as 60): 410.0 J/(mol K)
Rotational constants (GHz): 6.058, 0.638, 0.596

**COC(=O)C/N=C\C=O, C5H7NO3**

Vibrational wavenumbers, cm⁻¹: 42, 54, 139, 160, 184, 217, 230, 308, 382, 413, 493, 584, 619, 734, 858, 935, 989, 1014, 1024, 1064, 1125, 1186, 1218, 1236, 1257, 1357, 1381, 1422, 1480, 1498, 1504, 1508, 1692, 1751, 1797, 3003, 3036, 3071, 3135, 3140, 3155, 3189
Zero-point energy: 76.6 kcal/mol
Entropy at 298.15 K (vibrations below 60 cm^-1 counted as 60): 402.8 J/(mol K)
Rotational constants (GHz): 3.566, 0.917, 0.779

**c1nc2c(c3nn[nH]c13)CCCC2, C9H10N4**

Vibrational wavenumbers, cm⁻¹: 84, 113, 200, 228, 241, 306, 359, 415, 438, 474, 481, 522, 546, 603, 646, 672, 703, 787, 797, 839, 877, 898, 908, 925, 983, 988, 1045, 1056, 1092, 1108, 1127, 1160, 1195, 1227, 1231, 1275, 1291, 1305, 1334, 1346, 1372, 1374, 1384, 1390, 1413, 1471, 1480, 1486, 1498, 1506, 1519, 1642, 1649, 3025, 3027, 3030, 3035, 3084, 3088, 3091, 3095, 3175, 3680
Zero-point energy: 117.7 kcal/mol
Entropy at 298.15 K (vibrations below 60 cm^-1 counted as 60): 399.3 J/(mol K)
Rotational constants (GHz): 1.771, 0.651, 0.486

**NC[C@H]1N[C@H]1CCl, C4H9ClN2**

Vibrational wavenumbers, cm⁻¹: 51, 84, 174, 210, 278, 347, 371, 472, 545, 763, 792, 834, 864, 938, 950, 982, 995, 1045, 1087, 1142, 1162, 1189, 1234, 1270, 1273, 1302, 1330, 1389, 1449, 1495, 1503, 1515, 1656, 3021, 3085, 3104, 3148, 3158, 3177, 3502, 3529, 3591
Zero-point energy: 85.8 kcal/mol
Entropy at 298.15 K (vibrations below 60 cm^-1 counted as 60): 370.1 J/(mol K)
Rotational constants (GHz): 3.827, 1.197, 0.991

**NC[C@H]1N[C@@H]1CCl, C4H9ClN2**

Vibrational wavenumbers, cm⁻¹: 76, 85, 171, 229, 246, 296, 383, 422, 616, 755, 808, 825, 853, 922, 946, 997, 1022, 1060, 1110, 1142, 1172, 1192, 1208, 1278, 1284, 1312, 1350, 1373, 1423, 1494, 1503, 1512, 1666, 3015, 3075, 3096, 3143, 3156, 3171, 3476, 3529, 3614
Zero-point energy: 85.8 kcal/mol
Entropy at 298.15 K (vibrations below 60 cm^-1 counted as 60): 369.4 J/(mol K)
Rotational constants (GHz): 4.251, 1.083, 0.972